Computed conformers (gas phase, atoms numbered as in the SMILES, hydrogens last, ±0.004 eV)

CC(=O)O[C@@H](CF)CCN

conformer: shape | energy above the lowest (eV)
1: C1-C2-O4-C5 -178°; C2-O4-C5-C6 134°; O4-C5-C6-F7 -66°; O4-C5-C8-C9 63°; C5-C8-C9-N10 62°; hydrogen bond N10-H···O3 2.26 Å | 0.000
2: C1-C2-O4-C5 179°; C2-O4-C5-C6 79°; O4-C5-C6-F7 70°; O4-C5-C8-C9 -176°; C5-C8-C9-N10 -54° | 0.027
3: C1-C2-O4-C5 179°; C2-O4-C5-C6 80°; O4-C5-C6-F7 66°; O4-C5-C8-C9 64°; C5-C8-C9-N10 179° | 0.061
4: C1-C2-O4-C5 -177°; C2-O4-C5-C6 135°; O4-C5-C6-F7 -66°; O4-C5-C8-C9 65°; C5-C8-C9-N10 -179° | 0.067
5: C1-C2-O4-C5 180°; C2-O4-C5-C6 79°; O4-C5-C6-F7 70°; O4-C5-C8-C9 -179°; C5-C8-C9-N10 -62° | 0.083

N#Cc1ccc([C@@H]2C(=O)N[C@H]2CF)cc1

1: C5-C6-C7-C8 -32°; N10-C11-C12-F13 172° | 0.000
2: C5-C6-C7-C8 45°; N10-C11-C12-F13 -68° | 0.007
3: C5-C6-C7-C8 48°; N10-C11-C12-F13 56° | 0.032
4: C5-C6-C7-C8 145°; N10-C11-C12-F13 57° | 0.033

CC(=O)NCOC(=N)Cc1ccc(Cl)cc1

1: C1-C2-N4-C5 -175°; C2-N4-C5-O6 93°; N4-C5-O6-C7 69°; C5-O6-C7-N8 -3°; O6-C7-C9-C10 177° | 0.000
2: C1-C2-N4-C5 -174°; C2-N4-C5-O6 85°; N4-C5-O6-C7 -177°; C5-O6-C7-N8 -4°; O6-C7-C9-C10 177° | 0.136
3: C1-C2-N4-C5 -173°; C2-N4-C5-O6 84°; N4-C5-O6-C7 178°; C5-O6-C7-N8 -1°; O6-C7-C9-C10 65° | 0.182
4: C1-C2-N4-C5 -173°; C2-N4-C5-O6 84°; N4-C5-O6-C7 178°; C5-O6-C7-N8 -1°; O6-C7-C9-C10 66° | 0.182
5: C1-C2-N4-C5 -172°; C2-N4-C5-O6 85°; N4-C5-O6-C7 179°; C5-O6-C7-N8 0°; O6-C7-C9-C10 64° | 0.184

N#CCc1ccc(-c2ccc(F)cc2)s1

1: C2-C3-C4-C5 -1°; C6-C7-C8-C9 -28° | 0.000
2: C2-C3-C4-C5 -118°; C6-C7-C8-C9 -29° | 0.026